Proton affinities (calculated, isolated molecules, 298.15 K, ±0.02 eV)

**O=C(O)CCS**

ion formed: atom | proton affinity (eV)
- OC(=[OH+])CCS: O | 8.532
- O=C([OH2+])CCS: O | 7.750

**CC(=O)CC(=O)OCC(F)(F)F**

- CC(=[OH+])CC(=O)OCC(F)(F)F: O | 8.786
- CC(=O)CC(=[OH+])OCC(F)(F)F: O | 8.782

**C#CCCCCOC**

- C#CCCCC[OH+]C: O | 8.925

**O=c1cc(Oc2ccccc2)oc2ccccc12**

- O=c1cc([OH+]c2ccccc2)oc2ccccc12: O | 7.557